## Enthalpies of isomers (calculated, isolated molecules, 298.15 K)

### C8H16O3S (±0.9 kJ/mol)

| isomer | relative enthalpy (kJ/mol) |
| --- | --- |
| CS(=O)(=O)[C@@H]1C[C@](C)(CCO)C1 | 0 |
| CS(=O)(=O)[C@@H]1C[C@@](C)(CCO)C1 | 9 |

### C10H15F3O4S (±1.2 kJ/mol)

| isomer | relative enthalpy (kJ/mol) |
| --- | --- |
| C[C@H]1O[C@H]2COC[C@@]2(C(F)(F)F)C[C@@H]1S(C)(=O)=O | 0 |
| C[C@H]1O[C@H]2COC[C@@]2(C(F)(F)F)C[C@H]1S(C)(=O)=O | 4 |
| C[C@H]1O[C@H]2COC[C@]2(C(F)(F)F)C[C@@H]1S(C)(=O)=O | 33 |
| C[C@H]1O[C@H]2COC[C@]2(C(F)(F)F)C[C@H]1S(C)(=O)=O | 71 |

### C16H18ClN5O (±1.4 kJ/mol)

| isomer | relative enthalpy (kJ/mol) |
| --- | --- |
| N#C[C@H]1CCC[C@H](Cl)C[C@H]1NCc1nnc2ncccc2c1O | 0 |
| N#C[C@H]1CCC[C@@H](Cl)C[C@@H]1NCc1nnc2ncccc2c1O | 1 |
| N#C[C@H]1CCC[C@H](Cl)C[C@@H]1NCc1nnc2ncccc2c1O | 4 |
| N#C[C@H]1CCC[C@@H](Cl)C[C@H]1NCc1nnc2ncccc2c1O | 7 |

### C4H8O3S2 (±1.7 kJ/mol)

| isomer | relative enthalpy (kJ/mol) |
| --- | --- |
| CSC(=O)CS(C)(=O)=O | 0 |
| C[S@](=O)CC(=O)SCO | 65 |

### C4H8N2OS2 (±1.7 kJ/mol)

| isomer | relative enthalpy (kJ/mol) |
| --- | --- |
| CSNC(=S)NC(C)=O | 0 |
| C[S@](=O)[C@](N)(C#N)CS | 141 |
| CSNC(=S)N[C@H]1CO1 | 167 |

### C8H16O2 (±0.8 kJ/mol)

| isomer | relative enthalpy (kJ/mol) |
| --- | --- |
| CC(C)/C=C\OCCCO | 0 |
| CC(C)/C=C/OCCCO | 2 |

### C10H20FN3O (±1 kJ/mol)

| isomer | relative enthalpy (kJ/mol) |
| --- | --- |
| CO[C@]12NCN[C@H]1CC[C@H](N(C)C)[C@H]2F | 0 |
| CO[C@]12NCN[C@H]1CC[C@@H](N(C)C)[C@H]2F | 9 |
| CO[C@]12NCN[C@H]1CC[C@@H](N(C)C)[C@@H]2F | 11 |
| CO[C@]12NCN[C@H]1CC[C@H](N(C)C)[C@@H]2F | 14 |

### C10H14O2S (±1 kJ/mol)

| isomer | relative enthalpy (kJ/mol) |
| --- | --- |
| C=CC[C@H](C=C)S/C=C\CC(=O)O | 0 |
| C=CC[C@H](C=C)S/C=C/CC(=O)O | 5 |